Calculated bond strengths of O=Cc1nc(O)cs1 (gas phase, 298.15 K, from a machine-learned potential, ±0.5 kcal/mol):

bond	radicals formed	bond dissociation enthalpy (kcal/mol)
C-H	O=Cc1nc(O)[c]s1 + [H]	120.2
C-O	O=Cc1n[c]cs1 + [OH]	115.8
C-C	[CH]=O + Oc1cs[c]n1	98.7
C-H	O=[C]c1nc(O)cs1 + [H]	92.6
O-H	[O]c1csc(C=O)n1 + [H]	87.4